**Enthalpies of isomers (calculated, gas phase, 298.15 K)**

C11H14N2 (±0.2 kcal/mol):

isomer: enthalpy above the lowest of these (kcal/mol)
- c1cc2c(cn1)[C@H]1CCCC[C@@H]1N2: 5.8
- c1cc2c(cn1)[C@H]1CCCC[C@H]1N2: 0.0

C7H13ClSi (±0.19 kcal/mol):

- C[Si](C)(C)/C=C\C=C\Cl: 1.0
- C[Si](C)(C)/C=C\C=C/Cl: 1.0
- C[Si](C)(C)/C=C/C=C/Cl: 0.3
- C[Si](C)(C)/C=C/C=C\Cl: 0.0

C7H9NO4 (±0.2 kcal/mol):

- COC(=O)/C=C(\C1CC1)[N+](=O)[O-]: 0.0
- COC(=O)/C=C(/C1CC1)[N+](=O)[O-]: 0.2

C14H16N2O2 (±0.3 kcal/mol):

- O=Cc1cccnc1C(=O)N[C@H]1CC[C@H]2C[C@H]2C1: 0.0
- O=Cc1cccnc1C(=O)N[C@H]1CC[C@@H]2C[C@@H]2C1: 0.2
- O=Cc1cccnc1C(=O)N[C@H]1CC[C@H]2C[C@@H]2C1: 29.4

C14H19NO (±0.3 kcal/mol):

- CN(C)CC(=O)/C=C/CCc1ccccc1: 0.0
- CN(C)CC(=O)/C=C\CCc1ccccc1: 2.3

C19H18N2O2 (±0.3 kcal/mol):

- Nc1ccncc1O[C@H]1C[C@@H]1OCc1ccc2ccccc2c1: 0.0
- Nc1ccncc1O[C@H]1C[C@H]1OCc1ccc2ccccc2c1: 1.3

C15H20N4O3Si (±1 kcal/mol):

- C[Si](C)(C)[C@H](Oc1ccc([N+](=O)[O-])c(CN)c1)c1ccnnc1: 68.0
- COC(=O)c1cc(C(C)=O)c([Si](C)(C)CNN)c2nccnc12: 0.0
- C=C(/C=N/O)n1cc2c(O)ccc([Si](C)(C)CNC(C)=O)c2n1: 19.2
- C[Si](C)(C/C=C\c1cn[nH]c1)c1noc(OC(=O)C2CCC2)n1: 33.9

C14H20N4O2S (±0.3 kcal/mol):

- CC(=O)[C@H](Oc1cnnnc1)[C@]12CCCC[C@H]1NCSC2: 0.0
- CC(=O)[C@H](Oc1cnnnc1)[C@@]12CCCC[C@H]1NCSC2: 0.4
- CC(=O)[C@H](Oc1cnnnc1)[C@@]12CCCC[C@@H]1NCSC2: 2.4
- CC(=O)[C@H](Oc1cnnnc1)[C@]12CCCC[C@@H]1NCSC2: 1.6